## Bond strengths, computed (isolated molecules, 298.15 K, from a machine-learned potential, ±0.5 kcal/mol)

### C=CC(C=O)OC(C)=O

bond	radicals formed	bond dissociation enthalpy (kcal/mol)
C-C	C=C[CH]OC(C)=O + [CH]=O (formyl radical)	65.5
C-O	C=C[CH]C=O + CC([O])=O	67.3
C-H	C=C[C](C=O)OC(C)=O + [H] (hydrogen atom)	78.3
C-C	[CH]=C (vinyl radical) + CC(=O)O[CH]C=O	89.5
C-H	C=CC([C]=O)OC(C)=O + [H] (hydrogen atom)	89.7
C-C	C=CC(C=O)O[C]=O + [CH3] (methyl radical)	95.7
C-H	[CH2]C(=O)OC(C=C)C=O + [H] (hydrogen atom)	98.8
C-O	C=CC([O])C=O + C[C]=O (acetyl radical)	99.5
C-H	C=[C]C(C=O)OC(C)=O + [H] (hydrogen atom)	110.4
C-H	[CH]=CC(C=O)OC(C)=O + [H] (hydrogen atom)	111.6

### O=C(O)N1CCC(C2CC2)CC1=O

bond	radicals formed	bond dissociation enthalpy (kcal/mol)
C-H	O=C(O)N1CCC(C2CC2)[CH]C1=O + [H] (hydrogen atom)	92.7
C-H	O=C(O)N1[CH]CC(C2CC2)CC1=O + [H] (hydrogen atom)	94.4
C-H	O=C(O)N1CC[C](C2CC2)CC1=O + [H] (hydrogen atom)	95.3
C-C	O=C(O)N1CC[CH]CC1=O + [CH]1CC1	97.6
C-H	O=C(O)N1C[CH]C(C2CC2)CC1=O + [H] (hydrogen atom)	99.7
C-N	O=[C]O + O=C1CC(C2CC2)CC[N]1	104.9
C-H	O=C(O)N1CCC([C]2CC2)CC1=O + [H] (hydrogen atom)	106.9
C-H	O=C(O)N1CCC(C2[CH]C2)CC1=O + [H] (hydrogen atom)	109.0
O-H	[O]C(=O)N1CCC(C2CC2)CC1=O + [H] (hydrogen atom)	112.6
C-O	O=[C]N1CCC(C2CC2)CC1=O + [OH] (hydroxyl radical)	113.4

### O=Cc1cc(C2CC2)n[nH]1

bond	radicals formed	bond dissociation enthalpy (kcal/mol)
C-H	O=[C]c1cc(C2CC2)n[nH]1 + [H] (hydrogen atom)	92.2
C-H	O=Cc1cc([C]2CC2)n[nH]1 + [H] (hydrogen atom)	101.5
N-H	O=CC1=CC(C2CC2)=N[N]1 + [H] (hydrogen atom)	103.7
C-C	[CH]=O (formyl radical) + [c]1cc(C2CC2)n[nH]1	106.6
C-H	O=Cc1cc(C2[CH]C2)n[nH]1 + [H] (hydrogen atom)	109.0
C-C	O=Cc1c[c]n[nH]1 + [CH]1CC1	119.6
C-H	O=Cc1[c]c(C2CC2)n[nH]1 + [H] (hydrogen atom)	120.8

### NC(=O)C1CCC(C(=O)O)CC1

bond	radicals formed	bond dissociation enthalpy (kcal/mol)
C-C	N[C]=O + O=C(O)C1CC[CH]CC1	86.5
C-H	NC(=O)C1CC[C](C(=O)O)CC1 + [H] (hydrogen atom)	91.3
C-C	NC(=O)C1CC[CH]CC1 + O=[C]O	92.2
C-H	NC(=O)[C]1CCC(C(=O)O)CC1 + [H] (hydrogen atom)	92.9
C-N	[NH2] (amino radical) + O=[C]C1CCC(C(=O)O)CC1	98.6
C-H	NC(=O)C1C[CH]C(C(=O)O)CC1 + [H] (hydrogen atom)	99.6
C-H	NC(=O)C1[CH]CC(C(=O)O)CC1 + [H] (hydrogen atom)	100.0
C-O	NC(=O)C1CCC([C]=O)CC1 + [OH] (hydroxyl radical)	109.2
O-H	NC(=O)C1CCC(C([O])=O)CC1 + [H] (hydrogen atom)	109.6
N-H	[NH]C(=O)C1CCC(C(=O)O)CC1 + [H] (hydrogen atom)	112.3

### FC=CC1CC1

bond	radicals formed	bond dissociation enthalpy (kcal/mol)
C-H	FC=C[C]1CC1 + [H] (hydrogen atom)	96.5
C-H	FC=CC1[CH]C1 + [H] (hydrogen atom)	110.2
C-H	FC=[C]C1CC1 + [H] (hydrogen atom)	110.4
C-H	F[C]=CC1CC1 + [H] (hydrogen atom)	114.1
C-C	[CH]=CF + [CH]1CC1	114.3
C-F	[F] (fluorine atom) + [CH]=CC1CC1	124.1

### CCOC(=O)C(N)C(N)=O

bond	radicals formed	bond dissociation enthalpy (kcal/mol)
C-C	CCOC(=O)[CH]N + N[C]=O	68.7
C-H	CCOC(=O)[C](N)C(N)=O + [H] (hydrogen atom)	71.1
C-C	CCO[C]=O + N[CH]C(N)=O	75.1
C-N	CCOC(=O)[CH]C(N)=O + [NH2] (amino radical)	78.8
C-O	[CH2]C (ethyl radical) + NC(=O)C(N)C([O])=O	91.2
C-C	[CH3] (methyl radical) + [CH2]OC(=O)C(N)C(N)=O	91.2
C-H	C[CH]OC(=O)C(N)C(N)=O + [H] (hydrogen atom)	98.3
C-N	CCOC(=O)C(N)[C]=O + [NH2] (amino radical)	101.3
C-O	CC[O] + NC(=O)C(N)[C]=O	101.6
N-H	CCOC(=O)C([NH])C(N)=O + [H] (hydrogen atom)	101.8
C-H	[CH2]COC(=O)C(N)C(N)=O + [H] (hydrogen atom)	102.8
N-H	CCOC(=O)C(N)C([NH])=O + [H] (hydrogen atom)	115.3

### O=C(NC(C(=O)O)[N+](=O)[O-])c1ccccc1

bond	radicals formed	bond dissociation enthalpy (kcal/mol)
C-N	O=C(O)[CH]NC(=O)c1ccccc1 + O=[N+][O-]	39.8
C-C	O=C(N[CH][N+](=O)[O-])c1ccccc1 + O=[C]O	74.7
C-H	O=C(O)[C](NC(=O)c1ccccc1)[N+](=O)[O-] + [H] (hydrogen atom)	89.2
C-N	[NH]C(=O)c1ccccc1 + O=C(O)[CH][N+](=O)[O-]	92.8
C-N	O=[C]c1ccccc1 + [NH]C(C(=O)O)[N+](=O)[O-]	98.1
C-C	O=[C]NC(C(=O)O)[N+](=O)[O-] + [c]1ccccc1 (phenyl radical)	105.2
C-O	O=[C]C(NC(=O)c1ccccc1)[N+](=O)[O-] + [OH] (hydroxyl radical)	111.4
N-H	O=C([N]C(C(=O)O)[N+](=O)[O-])c1ccccc1 + [H] (hydrogen atom)	111.4
C-H	O=C(NC(C(=O)O)[N+](=O)[O-])c1[c]cccc1 + [H] (hydrogen atom)	111.9
O-H	[O]C(=O)C(NC(=O)c1ccccc1)[N+](=O)[O-] + [H] (hydrogen atom)	112.9
C-H	O=C(NC(C(=O)O)[N+](=O)[O-])c1cc[c]cc1 + [H] (hydrogen atom)	113.1
C-H	O=C(NC(C(=O)O)[N+](=O)[O-])c1c[c]ccc1 + [H] (hydrogen atom)	113.2